Isomers of C10H14, calculated (isolated molecules, 298.15 K, machine-learned potential, ±0.02 eV):

{"isomer": "C=C(C)C=C=CCC(=C)C", "delta_h_relative_to_the_lowest_isomer_listed_ev": 0.000}
{"isomer": "C=CC/C=C/[C@@H]1C[C@@H]1C=C", "delta_h_relative_to_the_lowest_isomer_listed_ev": 0.214}